**Computed reaction energies (isolated molecules, 298.15 K, ±0.03 eV)**

reaction	heat of reaction (eV)	Gibbs energy of reaction (eV)
C=CCOC=CC(F)F + hydrogen chloride (Cl) ⇌ FC(F)C=COCCCCl	-0.742	-0.276
C=CCOC=CC(F)F + water (O) ⇌ C=CCOC(O)CC(F)F	-0.725	-0.228
C=CCOC=CC(F)F + water (O) ⇌ CC(O)COC=CC(F)F	-0.574	-0.086
C=CCOC=CC(F)F + hydrogen chloride (Cl) ⇌ C=CCOCC(Cl)C(F)F	-0.415	0.043
C=CCOC=CC(F)F + hydrogen bromide (Br) ⇌ FC(F)C=COCCCBr	-0.836	-0.360
C=CCOC=CC(F)F + chlorine (ClCl) ⇌ C=CCOC=CC(F)(F)Cl + hydrogen chloride (Cl)	-1.285	-1.261
C=CCOC=CC(F)F + hydrogen ([H][H]) ⇌ C=CCOCCC(F)F	-1.206	-0.844
C=CCOC=CC(F)F + bromine (BrBr) ⇌ C=CCOC(Br)C(Br)C(F)F	-1.050	-0.561
C=CCOC=CCC + bromine (BrBr) ⇌ CCC=COCC(Br)CBr	-1.292	-0.787
C=CCOC=CCC + hydrogen bromide (Br) ⇌ C=CCOCC(Br)CC	-0.654	-0.194
C=CCOC=CCC + water (O) ⇌ CCC=COCC(C)O	-0.648	-0.162
C=CCOC=CCC + water (O) ⇌ C=CCOC(O)CCC	-0.664	-0.196
C=CCOC=CCC + bromine (BrBr) ⇌ C=CCOC(Br)C(Br)CC	-1.270	-0.769
C=CCOC=CCC + chlorine (ClCl) ⇌ C=CCOC=CCCCl + hydrogen chloride (Cl)	-1.258	-1.234
C=CCOC=CCC + hydrogen bromide (Br) ⇌ CCC=COCC(C)Br	-0.885	-0.420
C=CCOC=CCC + chlorine (ClCl) ⇌ C=CC(Cl)OC=CCC + hydrogen chloride (Cl)	-1.364	-1.342
C=CCOC=CN + hydrogen bromide (Br) ⇌ C=CCOCC(N)Br	-0.689	-0.230
C=CCOC=CN + methane (C) ⇌ propene (C=CC) + COC=CN	0.203	0.084
C=CCOC=CN + bromine (BrBr) ⇌ NC=COCC(Br)CBr	-1.270	-0.759
C=CCOC=CN + hydrogen ([H][H]) ⇌ CCCOC=CN	-1.336	-0.998
C=CCOC=CN + 1,3-butadiene (C=CC=C) ⇌ C=CCOC1CC=CCC1N	-1.614	-0.984
C=CCOC=CN + water (O) ⇌ C=CCOCC(N)O	-0.500	-0.022
C=CCOC=CN + hydrogen chloride (Cl) ⇌ C=CCOCC(N)Cl	-0.604	-0.127
C=CCOC=CN + water (O) ⇌ CC(O)COC=CN	-0.623	-0.158
C=CCOC=CN(C)C + chlorine (ClCl) ⇌ C=CC(Cl)OC=CN(C)C + hydrogen chloride (Cl)	-1.431	-1.423
C=CCOC=CN(C)C + hydrogen bromide (Br) ⇌ C=CCOC(Br)CN(C)C	-0.752	-0.290
C=CCOC=CN(C)C + hydrogen chloride (Cl) ⇌ C=CCOCC(Cl)N(C)C	-0.692	-0.240
C=CCOC=CN(C)C + water (O) ⇌ CC(O)COC=CN(C)C	-0.653	-0.163
C=CCOC=CN(C)C + hydrogen chloride (Cl) ⇌ CN(C)C=COCCCCl	-0.725	-0.252
C=CCOC=CN(C)C + bromine (BrBr) ⇌ CN(C)C=COCC(Br)CBr	-1.298	-0.787
C=CCOC=CN(C)C + 1,3-butadiene (C=CC=C) ⇌ C=CCOC1CC=CCC1N(C)C	-1.599	-0.953
C=CCOC=CN(C)C + methane (C) ⇌ ethylene (C=C) + CCOC=CN(C)C	0.149	0.108